Electron affinities of radicals, calculated (isolated molecules, 298.15 K, ±1.8 kJ/mol):

radical: anion | electron affinity (kJ/mol)
[NH]CN=CCN: [NH-]CN=CCN | 112
[NH]CC=NCN: [NH-]CC=NCN | 113